**Proton affinities, computed (gas phase, 298.15 K, ±2 kJ/mol)**

**O=C(O)CC1=CCCS1(=O)=O**

{"ion_formed": "O=C(O)CC1=CCCS1(=O)=[OH+]", "atom": "O", "proton_affinity_kj_per_mol": 870.5}
{"ion_formed": "O=S1(=O)CCC=C1CC(O)=[OH+]", "atom": "O", "proton_affinity_kj_per_mol": 868.0}

**CSc1nc(N(C)C)c[nH]1**

{"ion_formed": "CSc1[nH]cc(N(C)C)[nH+]1", "atom": "N", "proton_affinity_kj_per_mol": 968.5}
{"ion_formed": "CSc1nc([NH+](C)C)c[nH]1", "atom": "N", "proton_affinity_kj_per_mol": 954.1}
{"ion_formed": "C[SH+]c1nc(N(C)C)c[nH]1", "atom": "S", "proton_affinity_kj_per_mol": 835.2}

**CC(C)CC(O)CCO**

{"ion_formed": "CC(C)CC([OH2+])CCO", "atom": "O", "proton_affinity_kj_per_mol": 875.2}

**N#Cc1nc(C(=O)O)co1**

{"ion_formed": "N#Cc1[nH+]c(C(=O)O)co1", "atom": "N", "proton_affinity_kj_per_mol": 810.8}
{"ion_formed": "N#Cc1nc(C(O)=[OH+])co1", "atom": "O", "proton_affinity_kj_per_mol": 789.1}
{"ion_formed": "[NH+]#Cc1nc(C(=O)O)co1", "atom": "N", "proton_affinity_kj_per_mol": 740.4}
{"ion_formed": "N#Cc1nc(C(=O)[OH2+])co1", "atom": "O", "proton_affinity_kj_per_mol": 703.8}